Geometry and vibrations, computed (gas phase, Å, at the energy minimum):

**C#CNC(=O)c1nc(C#C)c[nH]1, C8H5N3O**

Harmonic vibrations (cm^-1): 69, 76, 85, 140, 142, 208, 228, 336, 422, 427, 447, 451, 545, 547, 558, 616, 621, 636, 668, 679, 683, 697, 782, 802, 885, 996, 1015, 1051, 1110, 1202, 1261, 1294, 1392, 1489, 1521, 1544, 1587, 1770, 2183, 2222, 3291, 3463, 3474, 3577, 3648
Zero-point energy: 72.7 kcal/mol
Entropy at 298.15 K (vibrations below 60 cm^-1 counted as 60): 432.3 J/(mol K)
Rotational constants (GHz): 2.480, 0.482, 0.404

17
C#CNC(=O)c1nc(C#C)c[nH]1
C 0.54 3.72 2.83
C 0.46 2.81 2.05
N 0.36 1.78 1.17
C -0.37 0.66 1.43
O -1.00 0.44 2.45
C -0.33 -0.31 0.32
N 0.32 -0.18 -0.81
C 0.05 -1.33 -1.51
C 0.58 -1.59 -2.81
C 1.02 -1.81 -3.91
C -0.76 -2.16 -0.76
N -0.99 -1.49 0.40
H 0.62 4.52 3.51
H 0.83 1.83 0.28
H 1.40 -2.00 -4.88
H -1.17 -3.13 -0.97
H -1.55 -1.77 1.19

**CSc1ccc([Si](C)(C)C)c(C(N)=O)c1, C11H17NOSSi**

Harmonic vibrations (cm^-1): 38, 44, 52, 79, 114, 125, 131, 140, 148, 160, 181, 209, 216, 233, 240, 246, 262, 308, 319, 351, 360, 403, 409, 476, 507, 573, 585, 640, 645, 687, 691, 705, 706, 723, 749, 768, 779, 800, 838, 855, 866, 868, 876, 912, 976, 980, 990, 1068, 1100, 1138, 1158, 1191, 1274, 1281, 1283, 1290, 1307, 1357, 1381, 1414, 1455, 1463, 1466, 1470, 1478, 1478, 1486, 1494, 1509, 1580, 1622, 1628, 1751, 3022, 3027, 3028, 3046, 3099, 3100, 3103, 3109, 3137, 3143, 3149, 3149, 3172, 3187, 3210, 3599, 3734
Zero-point energy: 161.7 kcal/mol
Entropy at 298.15 K (vibrations below 60 cm^-1 counted as 60): 575.7 J/(mol K)
Rotational constants (GHz): 0.788, 0.290, 0.230

32
CSc1ccc([Si](C)(C)C)c(C(N)=O)c1
C -0.80 -4.83 -1.68
S -0.54 -3.39 -2.72
C -0.32 -2.11 -1.53
C -0.38 -2.28 -0.16
C -0.18 -1.18 0.69
C 0.09 0.11 0.22
Si 0.34 1.48 1.50
C -0.26 0.79 3.14
C 2.14 1.91 1.72
C -0.72 2.98 1.15
C 0.12 0.25 -1.18
C 0.42 1.59 -1.78
N -0.17 1.86 -2.98
O 1.16 2.39 -1.23
C -0.08 -0.83 -2.04
H -1.69 -4.73 -1.08
H 0.07 -5.03 -1.05
H -0.93 -5.66 -2.37
H -0.57 -3.25 0.28
H -0.24 -1.36 1.75
H 0.34 -0.05 3.49
H -0.19 1.57 3.90
H -1.30 0.47 3.09
H 2.26 2.60 2.56
H 2.55 2.38 0.82
H 2.72 1.01 1.94
H -0.71 3.64 2.02
H -0.37 3.54 0.29
H -1.76 2.68 0.97
H -0.96 1.33 -3.28
H -0.05 2.79 -3.34
H 0.00 -0.69 -3.11

**Cc1ccc([C@](O)(C#N)CC2CCC2)cc1, C14H17NO**

Harmonic vibrations (cm^-1): 17, 31, 52, 54, 86, 122, 127, 149, 200, 220, 234, 277, 322, 347, 351, 380, 413, 420, 438, 457, 526, 593, 616, 648, 653, 676, 737, 777, 799, 809, 838, 858, 864, 913, 940, 948, 972, 979, 992, 994, 1010, 1040, 1058, 1060, 1065, 1096, 1134, 1143, 1172, 1202, 1208, 1216, 1245, 1255, 1259, 1266, 1277, 1288, 1304, 1326, 1339, 1346, 1367, 1410, 1419, 1440, 1480, 1485, 1491, 1497, 1501, 1518, 1554, 1623, 1664, 2283, 3039, 3041, 3044, 3052, 3058, 3068, 3092, 3109, 3115, 3121, 3131, 3133, 3174, 3175, 3193, 3195, 3811
Zero-point energy: 175.0 kcal/mol
Entropy at 298.15 K (vibrations below 60 cm^-1 counted as 60): 528.8 J/(mol K)
Rotational constants (GHz): 0.684, 0.408, 0.322

33
Cc1ccc([C@](O)(C#N)CC2CCC2)cc1
C 1.68 -1.92 -3.61
C 1.51 -1.16 -2.32
C 1.30 0.22 -2.33
C 1.17 0.93 -1.15
C 1.25 0.28 0.08
C 1.05 1.10 1.34
O 1.83 2.28 1.32
C 1.42 0.30 2.54
N 1.71 -0.31 3.48
C -0.40 1.57 1.50
C -1.43 0.47 1.58
C -2.90 0.89 1.82
C -3.33 -0.27 0.89
C -1.91 -0.26 0.29
C 1.47 -1.10 0.10
C 1.60 -1.80 -1.09
H 2.73 -1.95 -3.90
H 1.13 -1.45 -4.42
H 1.33 -2.94 -3.50
H 1.23 0.74 -3.28
H 1.01 2.00 -1.17
H 2.74 2.03 1.12
H -0.61 2.22 0.65
H -0.44 2.19 2.40
H -1.14 -0.27 2.33
H -3.26 0.89 2.84
H -3.09 1.86 1.36
H -3.52 -1.18 1.45
H -4.16 -0.09 0.21
H -1.45 -1.21 0.04
H -1.84 0.41 -0.57
H 1.54 -1.62 1.04
H 1.76 -2.87 -1.06

**CC(=O)CC(=O)CC1CCC1, C9H14O2**

Harmonic vibrations (cm^-1): 29, 42, 54, 82, 121, 144, 162, 184, 290, 326, 383, 430, 489, 498, 561, 624, 672, 770, 793, 807, 845, 890, 913, 924, 939, 965, 981, 998, 1034, 1070, 1110, 1127, 1150, 1182, 1205, 1219, 1255, 1258, 1260, 1268, 1275, 1284, 1300, 1352, 1398, 1418, 1455, 1470, 1481, 1484, 1485, 1491, 1519, 1755, 1780, 3012, 3043, 3048, 3049, 3053, 3070, 3077, 3081, 3114, 3114, 3125, 3136, 3154, 3168
Zero-point energy: 134.7 kcal/mol
Entropy at 298.15 K (vibrations below 60 cm^-1 counted as 60): 457.0 J/(mol K)
Rotational constants (GHz): 2.051, 0.566, 0.546

25
CC(=O)CC(=O)CC1CCC1
C 1.12 -3.10 1.47
C 1.49 -1.65 1.64
O 2.51 -1.17 1.22
C 0.45 -0.78 2.34
C -0.50 -0.29 1.25
O -1.48 -0.94 0.95
C -0.11 0.99 0.56
C -0.89 1.26 -0.70
C -0.47 2.45 -1.59
C -0.79 1.58 -2.82
C -0.67 0.34 -1.92
H 1.15 -3.59 2.45
H 0.10 -3.18 1.10
H 1.82 -3.59 0.80
H -0.12 -1.35 3.06
H 0.96 0.06 2.81
H -0.22 1.80 1.29
H 0.97 0.94 0.35
H -1.96 1.31 -0.47
H -1.01 3.39 -1.46
H 0.60 2.64 -1.50
H -0.12 1.66 -3.68
H -1.82 1.73 -3.16
H 0.36 -0.05 -1.92
H -1.36 -0.48 -2.07